## Geometry and vibrations, computed (isolated molecules, Å, at the energy minimum)

### CP(C)O/N=C\c1nnc(N)c(C(N)=O)n1, C7H11N6O2P

Frequencies (harmonic, cm-1): 18, 27, 61, 69, 72, 110, 151, 160, 178, 184, 206, 271, 281, 288, 292, 317, 362, 370, 386, 396, 447, 510, 519, 529, 611, 636, 671, 672, 675, 700, 716, 720, 778, 806, 828, 842, 860, 890, 906, 919, 929, 971, 994, 1069, 1100, 1146, 1185, 1270, 1308, 1321, 1346, 1390, 1449, 1453, 1461, 1466, 1469, 1485, 1554, 1561, 1605, 1641, 1668, 1750, 3036, 3036, 3123, 3125, 3139, 3140, 3192, 3548, 3572, 3717, 3730
Zero-point energy: 5.417 eV
Entropy at 298.15 K (vibrations below 60 cm^-1 counted as 60): 550.2 J/(mol K)
Rotational constants (GHz): 0.913, 0.252, 0.208

27
CP(C)O/N=C\c1nnc(N)c(C(N)=O)n1
C 2.695 3.072 -0.548
P 2.820 1.311 -0.086
C 3.685 0.686 -1.566
O 1.262 0.769 -0.340
N 0.719 1.093 -1.593
C -0.468 0.645 -1.764
C -1.352 -0.144 -0.899
N -2.551 -0.383 -1.447
N -3.444 -1.082 -0.780
C -3.134 -1.548 0.446
N -4.074 -2.251 1.089
C -1.855 -1.279 0.991
C -1.437 -1.770 2.345
N -0.193 -1.410 2.692
O -2.190 -2.437 3.045
N -0.977 -0.577 0.310
H 2.066 3.595 0.170
H 3.696 3.504 -0.501
H 2.291 3.198 -1.550
H 3.197 1.008 -2.484
H 3.726 -0.401 -1.533
H 4.708 1.065 -1.546
H -0.895 0.899 -2.725
H -4.952 -2.404 0.629
H -3.856 -2.618 2.001
H 0.354 -0.852 2.057
H 0.161 -1.691 3.586

### CP(C)O/N=C\c1onnc1Cl, C5H7ClN3O2P

Frequencies (harmonic, cm-1): 26, 30, 83, 108, 146, 178, 183, 204, 205, 263, 270, 295, 359, 405, 505, 522, 596, 682, 683, 699, 717, 722, 736, 828, 862, 895, 905, 918, 932, 974, 1007, 1117, 1212, 1310, 1323, 1345, 1384, 1402, 1454, 1466, 1469, 1484, 1563, 1668, 3037, 3037, 3125, 3126, 3140, 3140, 3196
Zero-point energy: 3.468 eV
Entropy at 298.15 K (vibrations below 60 cm^-1 counted as 60): 473.3 J/(mol K)
Rotational constants (GHz): 1.693, 0.318, 0.287

19
CP(C)O/N=C\c1onnc1Cl
C 0.302 -2.885 -0.064
P 1.330 -1.582 -0.822
C 0.511 -1.475 -2.449
O 0.732 -0.206 -0.061
N -0.649 -0.061 -0.096
C -1.040 1.004 0.502
C -0.270 2.027 1.176
O 1.063 2.033 1.287
N 1.405 3.201 2.011
N 0.350 3.826 2.301
C -0.728 3.146 1.809
Cl -2.319 3.690 2.003
H -0.761 -2.681 -0.175
H 0.543 -3.830 -0.552
H 0.551 -2.976 0.992
H 0.895 -0.614 -2.994
H 0.766 -2.374 -3.012
H -0.570 -1.400 -2.357
H -2.111 1.157 0.500

### CP(C)ON[C@@H]1CC[C@@H]2CC[C@@](F)([Si](C)(C)C)CC[C@@]2(C)CC1, C18H37FNOPSi

Frequencies (harmonic, cm-1): 19, 28, 37, 44, 57, 74, 84, 118, 125, 138, 147, 161, 169, 179, 180, 188, 191, 196, 199, 203, 210, 221, 238, 241, 246, 260, 264, 279, 292, 303, 320, 331, 344, 360, 391, 396, 424, 433, 443, 457, 477, 510, 552, 581, 612, 620, 654, 678, 680, 685, 699, 703, 710, 762, 767, 775, 780, 817, 825, 836, 844, 852, 859, 865, 866, 871, 880, 900, 907, 924, 935, 950, 959, 966, 987, 1010, 1024, 1039, 1046, 1083, 1096, 1099, 1114, 1124, 1132, 1142, 1152, 1166, 1185, 1210, 1221, 1238, 1264, 1276, 1284, 1285, 1288, 1294, 1296, 1299, 1301, 1314, 1316, 1327, 1344, 1356, 1370, 1376, 1387, 1391, 1393, 1395, 1399, 1410, 1419, 1425, 1454, 1457, 1460, 1462, 1464, 1467, 1467, 1470, 1472, 1474, 1479, 1481, 1484, 1487, 1490, 1492, 1499, 1501, 1512, 1521, 1525, 2982, 3004, 3016, 3020, 3021, 3024, 3024, 3026, 3028, 3030, 3030, 3032, 3032, 3034, 3042, 3043, 3049, 3060, 3067, 3069, 3072, 3081, 3086, 3097, 3104, 3104, 3109, 3111, 3111, 3117, 3118, 3121, 3122, 3129, 3134, 3135, 3435
Zero-point energy: 14.413 eV
Entropy at 298.15 K (vibrations below 60 cm^-1 counted as 60): 752.9 J/(mol K)
Rotational constants (GHz): 0.501, 0.081, 0.079

60
CP(C)ON[C@@H]1CC[C@@H]2CC[C@@](F)([Si](C)(C)C)CC[C@@]2(C)CC1
C -4.209 2.795 5.192
P -4.400 2.934 3.380
C -2.825 3.790 3.015
O -4.098 1.390 2.866
N -2.858 0.808 3.352
C -2.070 0.398 2.181
C -2.819 -0.570 1.276
C -2.295 -0.680 -0.160
C -0.810 -0.419 -0.483
C -0.666 -0.719 -1.985
C 0.583 -0.157 -2.664
C 1.763 -1.113 -2.708
F 1.464 -2.071 -3.732
Si 3.375 -0.290 -3.309
C 4.616 -1.637 -3.660
C 4.037 0.862 -1.992
C 2.999 0.664 -4.868
C 1.909 -1.916 -1.422
C 1.648 -1.108 -0.148
C 0.216 -1.125 0.442
C -0.180 -2.573 0.729
C 0.370 -0.331 1.757
C -0.794 -0.223 2.735
H -5.007 2.173 5.597
H -4.307 3.792 5.624
H -3.241 2.377 5.464
H -2.873 4.789 3.451
H -1.975 3.255 3.437
H -2.700 3.898 1.939
H -3.188 -0.040 3.809
H -1.832 1.320 1.643
H -3.862 -0.258 1.229
H -2.810 -1.548 1.766
H -2.855 0.029 -0.773
H -2.556 -1.669 -0.547
H -0.627 0.658 -0.370
H -0.733 -1.795 -2.165
H -1.541 -0.288 -2.475
H 0.883 0.770 -2.167
H 0.357 0.111 -3.697
H 4.897 -2.180 -2.757
H 4.207 -2.355 -4.371
H 5.527 -1.215 -4.088
H 3.339 1.670 -1.766
H 4.252 0.332 -1.063
H 4.968 1.319 -2.334
H 2.543 0.013 -5.615
H 2.315 1.492 -4.678
H 3.913 1.079 -5.296
H 2.907 -2.357 -1.378
H 1.220 -2.758 -1.487
H 2.301 -1.497 0.636
H 1.954 -0.068 -0.295
H -0.357 -3.135 -0.188
H 0.617 -3.078 1.279
H -1.087 -2.638 1.326
H 0.684 0.683 1.487
H 1.206 -0.768 2.308
H -1.037 -1.209 3.144
H -0.458 0.387 3.576

### CP(C)ON[C@@H]1CC[C@@H]2CC[C@](F)([Si](C)(C)C)CC[C@@]2(C)CC1, C18H37FNOPSi

Frequencies (harmonic, cm-1): 19, 29, 39, 42, 50, 78, 86, 117, 135, 137, 141, 150, 170, 178, 187, 189, 193, 198, 204, 220, 228, 239, 240, 242, 253, 268, 276, 281, 302, 317, 322, 336, 342, 374, 390, 393, 417, 423, 439, 476, 485, 507, 544, 568, 589, 621, 662, 681, 685, 696, 700, 704, 710, 760, 765, 769, 777, 808, 825, 840, 852, 855, 863, 864, 866, 869, 878, 892, 908, 918, 950, 954, 966, 967, 993, 996, 1020, 1038, 1045, 1074, 1088, 1092, 1102, 1113, 1123, 1141, 1155, 1176, 1189, 1210, 1219, 1242, 1250, 1261, 1278, 1284, 1287, 1288, 1294, 1301, 1304, 1314, 1318, 1337, 1345, 1360, 1371, 1374, 1377, 1383, 1393, 1399, 1401, 1404, 1411, 1417, 1454, 1457, 1460, 1462, 1462, 1467, 1468, 1470, 1472, 1476, 1479, 1481, 1486, 1487, 1489, 1492, 1495, 1502, 1509, 1519, 1524, 2982, 3003, 3013, 3021, 3022, 3023, 3028, 3028, 3029, 3030, 3031, 3032, 3033, 3042, 3044, 3048, 3052, 3064, 3067, 3070, 3072, 3084, 3090, 3098, 3103, 3104, 3109, 3110, 3111, 3117, 3117, 3118, 3121, 3121, 3128, 3134, 3446
Zero-point energy: 14.416 eV
Entropy at 298.15 K (vibrations below 60 cm^-1 counted as 60): 748.4 J/(mol K)
Rotational constants (GHz): 0.546, 0.080, 0.079

60
CP(C)ON[C@@H]1CC[C@@H]2CC[C@](F)([Si](C)(C)C)CC[C@@]2(C)CC1
C -1.409 -4.857 -2.598
P -2.011 -5.893 -1.216
C -0.720 -7.186 -1.274
O -1.575 -5.006 0.112
N -0.195 -4.554 0.127
C -0.204 -3.090 0.199
C 1.261 -2.667 0.128
C 1.542 -1.246 0.611
C 0.563 -0.175 0.090
C 1.347 1.087 -0.307
C 0.608 2.035 -1.256
C -0.212 3.128 -0.582
F -1.218 3.492 -1.536
Si 0.744 4.750 -0.276
C 1.314 5.417 -1.921
C -0.413 5.962 0.545
C 2.216 4.415 0.830
C -0.950 2.649 0.658
C -1.520 1.231 0.580
C -0.614 0.081 1.068
C -0.123 0.402 2.486
C -1.549 -1.143 1.150
C -0.951 -2.526 1.407
H -2.005 -3.948 -2.664
H -0.356 -4.604 -2.479
H -1.541 -5.415 -3.526
H 0.280 -6.755 -1.278
H -0.831 -7.854 -0.422
H -0.866 -7.771 -2.183
H 0.135 -4.907 1.023
H -0.724 -2.760 -0.703
H 1.851 -3.364 0.732
H 1.605 -2.790 -0.901
H 1.568 -1.228 1.700
H 2.554 -0.988 0.294
H 0.120 -0.551 -0.841
H 2.249 0.749 -0.819
H 1.698 1.616 0.584
H -0.080 1.453 -1.874
H 1.318 2.491 -1.949
H 1.769 6.401 -1.797
H 2.053 4.768 -2.391
H 0.471 5.518 -2.605
H 0.074 6.930 0.674
H -0.728 5.615 1.530
H -1.306 6.112 -0.062
H 2.930 3.742 0.354
H 2.738 5.348 1.051
H 1.917 3.973 1.782
H -1.761 3.359 0.826
H -0.292 2.740 1.525
H -1.852 1.027 -0.442
H -2.422 1.196 1.198
H -0.928 0.869 3.057
H 0.173 -0.496 3.025
H 0.729 1.082 2.495
H -2.279 -0.931 1.936
H -2.119 -1.202 0.216
H -1.777 -3.203 1.625
H -0.297 -2.528 2.284

### CP(C)ON[C@@H]1CCC[C@@H](CN)C1, C9H21N2OP

Frequencies (harmonic, cm-1): 26, 52, 64, 93, 108, 140, 166, 185, 210, 215, 243, 253, 277, 291, 302, 322, 356, 393, 429, 446, 492, 525, 666, 688, 718, 774, 796, 820, 825, 837, 856, 864, 870, 898, 915, 924, 945, 964, 974, 1032, 1041, 1060, 1085, 1093, 1105, 1127, 1146, 1182, 1207, 1237, 1285, 1300, 1305, 1315, 1323, 1334, 1355, 1371, 1380, 1385, 1392, 1403, 1411, 1412, 1455, 1464, 1465, 1468, 1481, 1486, 1488, 1491, 1496, 1506, 1663, 2999, 2999, 3009, 3014, 3026, 3026, 3032, 3033, 3040, 3054, 3063, 3074, 3086, 3096, 3114, 3122, 3134, 3136, 3442, 3504, 3592
Zero-point energy: 8.261 eV
Entropy at 298.15 K (vibrations below 60 cm^-1 counted as 60): 520.4 J/(mol K)
Rotational constants (GHz): 1.372, 0.324, 0.297

34
CP(C)ON[C@@H]1CCC[C@@H](CN)C1
C -0.568 -3.595 3.057
P 0.500 -2.665 1.906
C 0.018 -3.507 0.353
O -0.494 -1.326 1.870
N 0.178 -0.259 1.150
C -0.879 0.527 0.509
C -1.410 -0.205 -0.717
C -0.373 -0.282 -1.831
C 0.143 1.104 -2.198
C 0.743 1.814 -0.988
C 1.250 3.201 -1.378
N 1.962 3.959 -0.355
C -0.295 1.887 0.130
H -0.495 -3.171 4.056
H -0.224 -4.629 3.095
H -1.608 -3.576 2.731
H -1.066 -3.583 0.259
H 0.452 -4.509 0.353
H 0.422 -2.965 -0.500
H 0.567 0.310 1.898
H -1.697 0.675 1.224
H -2.291 0.334 -1.076
H -1.742 -1.201 -0.422
H -0.806 -0.771 -2.705
H 0.468 -0.895 -1.501
H -0.682 1.710 -2.590
H 0.890 1.035 -2.992
H 1.596 1.225 -0.634
H 1.915 3.101 -2.238
H 0.403 3.807 -1.711
H 1.366 4.139 0.441
H 2.754 3.430 -0.013
H -1.122 2.523 -0.202
H 0.127 2.360 1.021

### CP(C)ON[C@@H]1c2[nH]ccc2O[C@H](F)[C@@H]1C#N, C10H13FN3O2P

Frequencies (harmonic, cm-1): 32, 32, 55, 68, 99, 120, 122, 150, 185, 192, 207, 228, 249, 271, 302, 329, 340, 361, 407, 415, 465, 480, 493, 573, 636, 653, 682, 685, 692, 719, 726, 744, 774, 810, 824, 850, 864, 894, 914, 928, 948, 964, 984, 1031, 1061, 1069, 1105, 1118, 1159, 1187, 1201, 1237, 1290, 1307, 1308, 1322, 1330, 1342, 1358, 1386, 1424, 1455, 1463, 1465, 1467, 1474, 1484, 1504, 1539, 1650, 2301, 3023, 3029, 3066, 3075, 3114, 3119, 3128, 3134, 3135, 3267, 3283, 3467, 3678
Zero-point energy: 6.263 eV
Entropy at 298.15 K (vibrations below 60 cm^-1 counted as 60): 552.1 J/(mol K)
Rotational constants (GHz): 0.589, 0.339, 0.239

30
CP(C)ON[C@@H]1c2[nH]ccc2O[C@H](F)[C@@H]1C#N
C -0.092 -0.825 3.369
P 1.222 0.288 2.755
C 2.646 -0.847 2.882
O 1.047 0.074 1.097
N -0.118 0.841 0.699
C -0.791 -0.013 -0.282
C -0.028 -0.250 -1.532
N 1.114 -0.992 -1.693
C 1.530 -0.908 -2.992
C 0.646 -0.120 -3.694
C -0.324 0.292 -2.754
O -1.406 1.110 -2.996
C -1.940 1.651 -1.846
F -1.106 2.642 -1.363
C -2.128 0.611 -0.732
C -2.886 1.178 0.382
N -3.529 1.614 1.238
H -1.063 -0.377 3.163
H 0.012 -0.926 4.450
H -0.033 -1.812 2.908
H 2.439 -1.805 2.402
H 3.525 -0.393 2.428
H 2.859 -1.018 3.937
H 0.271 1.643 0.210
H -1.012 -0.942 0.244
H 1.640 -1.371 -0.927
H 2.422 -1.409 -3.321
H 0.691 0.128 -4.739
H -2.880 2.121 -2.123
H -2.729 -0.189 -1.169